Distorted molecules: calculated positions (Å) and forces (eV/Å, ±0.009); atoms in the order of the SMILES, hydrogens last

## C=C[C@H](S/C=C\OC)P(C)C

Energy above the relaxed shape: 0.844 eV

{"atoms": ["C", "C", "C", "S", "C", "C", "O", "C", "P", "C", "C", "H", "H", "H", "H", "H", "H", "H", "H", "H", "H", "H", "H", "H", "H", "H"],
 "positions": [[2.894, -0.102, -0.387], [1.913, 0.458, 0.323], [0.658, -0.248, 0.706], [-0.808, 0.638, 0.091], [-0.521, 0.492, -1.629], [-1.383, 0.946, -2.541], [-2.424, 1.439, -2.222], [-3.175, 2.266, -3.207], [0.49, -0.332, 2.561], [-0.885, -1.544, 2.671], [1.895, -1.467, 2.895], [3.789, 0.448, -0.639], [2.824, -1.127, -0.728], [1.995, 1.488, 0.653], [0.65, -1.265, 0.301], [0.402, 0.033, -1.948], [-1.186, 0.859, -3.604], [-4.142, 2.585, -2.832], [-2.573, 3.143, -3.451], [-3.316, 1.662, -4.106], [-0.698, -2.423, 2.051], [-1.816, -1.078, 2.356], [-0.991, -1.857, 3.709], [1.857, -2.36, 2.268], [2.838, -0.953, 2.724], [1.853, -1.768, 3.942]],
 "forces": [[0.014, 0.016, 0.02], [0.011, -0.007, 0.007], [-0.03, 0.018, -0.003], [-0.05, 0.03, 0.085], [0.903, -0.442, -0.11], [7.739, -3.555, -2.744], [-10.538, 5.473, 2.05], [1.263, -0.897, 0.227], [-0.006, 0.013, -0.006], [0.003, -0.005, -0.017], [-0.016, -0.017, 0.019], [-0.007, 0.001, 0.002], [-0.01, -0.01, -0.013], [-0.001, -0.004, -0.007], [0.001, 0.002, -0.011], [0.001, -0.025, 0.039], [0.45, -0.203, -0.19], [0.229, -0.341, 0.503], [0.006, -0.082, 0.081], [0.018, 0.028, 0.068], [-0.004, 0.007, 0.006], [0.005, 0.004, -0.006], [0.003, -0.01, 0.022], [-0.001, 0.0, -0.004], [0.009, 0.009, -0.002], [0.005, 0.0, -0.013]]}

Bond to hydrogen, length, relaxed length, force on H away from its neighbour:
C1–H12 1.080 1.080 -0.006
C1–H13 1.082 1.082 0.014
C2–H14 1.085 1.085 -0.006
C3–H15 1.095 1.095 0.002
C5–H16 1.079 1.079 0.000
C6–H17 1.085 1.085 0.284
C8–H18 1.085 1.085 -0.130
C8–H19 1.091 1.091 -0.081
C8–H20 1.092 1.092 -0.074
C10–H21 1.092 1.092 -0.010
C10–H22 1.088 1.088 -0.001
C10–H23 1.089 1.089 0.024
C11–H24 1.092 1.092 0.002
C11–H25 1.088 1.088 0.012
C11–H26 1.090 1.090 -0.013

## OCC[C@@H]1C=C[C@H](Br)C=C1

Energy above the relaxed shape: 4.548 eV

{"atoms": ["O", "C", "C", "C", "C", "C", "C", "Br", "C", "C", "H", "H", "H", "H", "H", "H", "H", "H", "H", "H", "H"],
 "positions": [[-1.597, -1.384, -1.233], [-0.145, -1.66, -1.388], [0.478, -0.097, -1.834], [0.591, 0.763, -0.729], [1.466, 0.293, 0.527], [1.148, 0.128, 1.728], [-0.356, 0.475, 2.036], [-1.259, -1.222, 2.631], [-1.0, 1.163, 1.142], [-0.791, 1.182, -0.105], [-1.788, -1.177, -0.188], [-0.177, -2.226, -2.176], [0.36, -2.023, -0.469], [-0.078, 0.32, -2.649], [1.551, -0.427, -2.178], [1.161, 1.663, -1.124], [2.546, 0.018, 0.29], [1.832, -0.328, 2.45], [-0.11, 0.964, 3.213], [-2.083, 1.622, 1.39], [-1.217, 1.857, -0.849]],
 "forces": [[0.29, 0.101, 4.478], [-1.462, 7.118, 3.405], [2.217, -7.039, -1.395], [0.637, 2.642, 5.346], [3.65, -0.104, -7.461], [-3.943, -0.712, 3.769], [7.673, -3.578, 10.512], [-0.077, 0.159, -0.339], [-9.034, 4.658, -0.584], [4.258, 1.606, -6.668], [0.779, -0.836, -3.899], [0.73, -3.463, -4.166], [-0.415, 0.105, -0.756], [-0.38, -0.069, -0.43], [-1.717, 0.971, 0.164], [-1.002, -0.375, 0.736], [-1.308, 0.477, -0.152], [-0.649, 0.467, 0.048], [-1.632, -0.789, -3.31], [2.51, -0.893, 0.093], [-1.128, -0.446, 0.609]]}

Bond to hydrogen, length, relaxed length, force on H away from its neighbour:
O1–H11 1.082 0.960 -4.062
C2–H12 0.971 1.090 5.377
C2–H13 1.110 1.094 -0.849
C3–H14 1.071 1.093 0.498
C3–H15 1.174 1.093 -1.890
C4–H16 1.136 1.097 -1.056
C5–H17 1.139 1.084 -1.323
C6–H18 1.094 1.082 -0.569
C7–H19 1.298 1.085 -3.608
C9–H20 1.202 1.081 -2.583
C10–H21 1.091 1.083 -0.251